Bond lengths and angles (computed, isolated molecules, atoms numbered as in the SMILES, hydrogens last)

**c1nnc2oncc2n1**

bond   length (Å)
C1:N2  1.344
N2:N3  1.331
N3:C4  1.317
C4:O5  1.341
O5:N6  1.409
N6:C7  1.301
C7:C8  1.432
C8:N9  1.325
N9:C1  1.337
C8:C4  1.391

angle     value (degrees)
N2-C1-N9  128.2
C1-N2-N3  119.9
N2-N3-C4  114.0
N3-C4-O5  124.3
N3-C4-C8  125.0
O5-C4-C8  110.6
C4-O5-N6  107.1
O5-N6-C7  108.5
N6-C7-C8  110.4
C7-C8-N9  135.2
C7-C8-C4  103.4
N9-C8-C4  121.3
C8-N9-C1  111.5

**c1nnc2scnc2n1**

bond   length (Å)
C1:N2  1.341
N2:N3  1.329
N3:C4  1.322
C4:S5  1.729
S5:C6  1.742
C6:N7  1.295
N7:C8  1.378
C8:N9  1.322
N9:C1  1.334
C8:C4  1.411

angle     value (degrees)
N2-C1-N9  128.3
C1-N2-N3  118.8
N2-N3-C4  116.1
N3-C4-S5  126.3
N3-C4-C8  123.7
S5-C4-C8  110.1
C4-S5-C6  87.3
S5-C6-N7  118.7
C6-N7-C8  108.6
N7-C8-N9  124.5
N7-C8-C4  115.3
N9-C8-C4  120.1
C8-N9-C1  113.1

**c1nncc(CN[C@@H]2CCO[C@@H]3CCC[C@@H]3C2)n1**

bond     length (Å)
C1:N2    1.326
N2:N3    1.336
N3:C4    1.325
C4:C5    1.401
C5-C6    1.505
C6-N7    1.450
N7-C8    1.468
C8-C9    1.528
C9-C10   1.518
C10-O11  1.415
O11-C12  1.417
C12-C13  1.530
C13-C14  1.525
C14-C15  1.525
C15-C16  1.534
C16-C17  1.521
C5:N18   1.324
N18:C1   1.339
C17-C8   1.529
C16-C12  1.558

angle       value (degrees)
N2-C1-N18   127.3
C1-N2-N3    117.7
N2-N3-C4    118.3
N3-C4-C5    122.1
C4-C5-C6    122.6
C4-C5-N18   119.6
C6-C5-N18   117.8
C5-C6-N7    111.5
C6-N7-C8    115.2
N7-C8-C9    112.9
N7-C8-C17   108.5
C9-C8-C17   111.7
C8-C9-C10   114.8
C9-C10-O11  113.5

**c1nncc(CN[C@@H]2CCO[C@@H]3CCC[C@H]3C2)n1**

bond     length (Å)
C1:N2    1.325
N2:N3    1.338
N3:C4    1.324
C4:C5    1.402
C5-C6    1.507
C6-N7    1.454
N7-C8    1.468
C8-C9    1.536
C9-C10   1.525
C10-O11  1.416
O11-C12  1.409
C12-C13  1.521
C13-C14  1.545
C14-C15  1.543
C15-C16  1.527
C16-C17  1.519
C5:N18   1.322
N18:C1   1.341
C17-C8   1.527
C16-C12  1.530

angle       value (degrees)
N2-C1-N18   127.3
C1-N2-N3    117.7
N2-N3-C4    118.3
N3-C4-C5    122.2
C4-C5-C6    121.8
C4-C5-N18   119.7
C6-C5-N18   118.5
C5-C6-N7    112.2
C6-N7-C8    115.2
N7-C8-C9    106.7
N7-C8-C17   110.7
C9-C8-C17   114.4
C8-C9-C10   117.7
C9-C10-O11  112.8